Geometry and vibrations (calculated, gas phase, Å, at the energy minimum)

**C[C@@H]1C[C@@H](CN)N1[C@@H](N)CC(=O)CC(=O)O, C10H19N3O3**

Frequencies (harmonic, cm-1): 46, 73, 94, 99, 109, 143, 156, 168, 185, 201, 209, 232, 256, 280, 292, 329, 334, 369, 389, 428, 449, 481, 509, 519, 598, 616, 660, 689, 723, 759, 805, 835, 874, 875, 909, 920, 928, 943, 946, 961, 973, 1006, 1024, 1060, 1071, 1097, 1101, 1123, 1136, 1166, 1176, 1189, 1216, 1239, 1248, 1258, 1274, 1280, 1295, 1312, 1329, 1356, 1375, 1386, 1390, 1405, 1410, 1413, 1437, 1441, 1449, 1475, 1492, 1502, 1506, 1508, 1659, 1660, 1757, 1812, 2976, 2999, 3017, 3032, 3055, 3058, 3074, 3084, 3109, 3111, 3113, 3114, 3120, 3143, 3279, 3494, 3496, 3572, 3585
Zero-point energy: 794.5 kJ/mol
Entropy at 298.15 K (vibrations below 60 cm^-1 counted as 60): 531.8 J/(mol K)
Rotational constants (GHz): 0.650, 0.475, 0.440

35
C[C@@H]1C[C@@H](CN)N1[C@@H](N)CC(=O)CC(=O)O C10H19N3O3
C 2.6331 -1.1010 0.6505
C 1.7417 -0.0973 -0.0576
C 1.8505 1.3216 0.5318
C 0.5199 1.0339 1.2574
C -0.5629 2.0952 1.2635
N -0.7793 2.6896 -0.0673
N 0.3015 -0.0968 0.3391
C -0.3007 -1.3215 0.8255
N -1.4805 -0.9841 1.6104
C -0.5650 -2.2429 -0.3773
C -1.7437 -1.7782 -1.2040
O -2.7363 -2.4658 -1.3117
C -1.7244 -0.3889 -1.8202
C -0.4083 -0.0071 -2.4611
O 0.2409 -0.7995 -3.0960
O -0.0380 1.2684 -2.3530
H 2.5489 -1.0219 1.7355
H 2.4071 -2.1271 0.3606
H 3.6698 -0.9020 0.3797
H 1.8734 -0.1716 -1.1370
H 1.7657 2.0886 -0.2339
H 2.7170 1.5158 1.1589
H 0.6805 0.7085 2.2919
H -0.3027 2.8527 2.0097
H -1.4911 1.6257 1.5829
H -1.6621 3.1844 -0.0742
H -0.0723 3.3925 -0.2478
H 0.3689 -1.8519 1.5153
H -1.7582 -1.7831 2.1643
H -2.2690 -0.7658 1.0127
H -0.7947 -3.2507 -0.0347
H 0.3225 -2.2751 -1.0121
H -1.9911 0.3328 -1.0467
H -2.4976 -0.3670 -2.5886
H -0.4634 1.6898 -1.5665

**C[C@@H]1C[C@H](CN)N1[C@H](N)CC(=O)CC(=O)O, C10H19N3O3**

Frequencies (harmonic, cm-1): 17, 29, 38, 57, 62, 92, 106, 116, 162, 206, 208, 221, 240, 268, 288, 308, 323, 334, 385, 400, 459, 472, 504, 514, 542, 599, 607, 647, 661, 686, 800, 838, 852, 872, 876, 897, 918, 920, 931, 956, 960, 996, 1049, 1052, 1107, 1116, 1126, 1137, 1140, 1155, 1164, 1183, 1193, 1215, 1229, 1245, 1256, 1284, 1284, 1298, 1306, 1346, 1357, 1375, 1399, 1404, 1409, 1413, 1426, 1432, 1449, 1454, 1494, 1494, 1503, 1513, 1637, 1641, 1773, 1816, 2947, 2983, 3008, 3021, 3026, 3033, 3060, 3063, 3086, 3087, 3108, 3119, 3128, 3149, 3490, 3497, 3591, 3591, 3765
Zero-point energy: 789.5 kJ/mol
Entropy at 298.15 K (vibrations below 60 cm^-1 counted as 60): 565.3 J/(mol K)
Rotational constants (GHz): 0.995, 0.255, 0.221

35
C[C@@H]1C[C@H](CN)N1[C@H](N)CC(=O)CC(=O)O C10H19N3O3
C 2.3095 -1.0985 -0.1109
C 1.7498 0.3042 -0.1477
C 2.5402 1.3948 0.5958
C 1.2027 1.8291 1.2177
C 1.1428 2.0443 2.7140
N 1.6701 0.8715 3.4083
N 0.5864 0.5596 0.7456
C -0.7069 0.7051 0.1104
N -1.6349 1.1897 1.1153
C -1.0962 -0.6180 -0.5388
C -2.3745 -0.5540 -1.3323
O -3.0642 0.4383 -1.4096
C -2.7923 -1.8243 -2.0520
C -1.9196 -2.1103 -3.2463
O -0.9597 -1.4717 -3.5870
O -2.3535 -3.1954 -3.9121
H 1.6206 -1.8272 -0.5380
H 3.2406 -1.1442 -0.6772
H 2.5167 -1.3822 0.9202
H 1.5247 0.6082 -1.1782
H 3.0544 2.1294 -0.0169
H 3.2156 0.9785 1.3394
H 0.7651 2.6927 0.7052
H 1.7665 2.9062 2.9626
H 0.1102 2.2871 2.9807
H 1.1282 0.0650 3.1224
H 1.5575 0.9744 4.4070
H -0.6711 1.4727 -0.6785
H -1.7609 0.4812 1.8288
H -2.5320 1.3685 0.6840
H -1.1995 -1.3899 0.2312
H -0.3180 -0.9634 -1.2231
H -2.7378 -2.6865 -1.3849
H -3.8217 -1.7226 -2.3906
H -1.7587 -3.3121 -4.6643

**C[C@@H]1C[C@@H](CN)S[C@@H](F)[C@@]1(O)C(O)(F)F, C8H14F3NO2S**

Frequencies (harmonic, cm-1): 58, 80, 94, 123, 162, 171, 203, 215, 216, 239, 248, 263, 292, 302, 328, 340, 353, 383, 407, 409, 429, 451, 500, 554, 578, 597, 646, 702, 708, 742, 806, 833, 868, 935, 953, 981, 988, 1040, 1046, 1072, 1085, 1095, 1120, 1128, 1150, 1156, 1178, 1208, 1250, 1265, 1274, 1312, 1334, 1338, 1344, 1360, 1365, 1387, 1398, 1420, 1425, 1468, 1488, 1510, 1518, 1519, 1661, 3015, 3033, 3046, 3050, 3074, 3097, 3115, 3119, 3121, 3151, 3508, 3596, 3742, 3816
Zero-point energy: 607.4 kJ/mol
Entropy at 298.15 K (vibrations below 60 cm^-1 counted as 60): 511.3 J/(mol K)
Rotational constants (GHz): 0.884, 0.414, 0.374

29
C[C@@H]1C[C@@H](CN)S[C@@H](F)[C@@]1(O)C(O)(F)F C8H14F3NO2S
C 0.3166 0.4597 -2.3201
C 0.1370 0.2526 -0.8187
C 1.1451 -0.8007 -0.3520
C 1.1980 -1.0500 1.1494
C 1.7977 0.1061 1.9510
N 3.1847 0.3121 1.5400
S -0.4243 -1.5411 1.8055
C -1.4561 -0.2654 1.0912
F -1.2068 0.9721 1.6583
C -1.2967 -0.1640 -0.4367
O -1.6672 -1.4013 -1.0023
C -2.3507 0.8320 -0.9655
O -3.5284 0.6762 -0.3145
F -1.9065 2.1084 -0.8305
F -2.5438 0.6657 -2.2949
H -0.2403 1.3160 -2.6883
H 1.3722 0.6253 -2.5328
H -0.0093 -0.4232 -2.8686
H 0.3426 1.1938 -0.3068
H 2.1387 -0.4719 -0.6576
H 0.9415 -1.7403 -0.8704
H 1.8118 -1.9368 1.3309
H 1.2404 1.0191 1.7515
H 1.6787 -0.1136 3.0160
H 3.7801 -0.4063 1.9310
H 3.5284 1.1955 1.8890
H -2.4791 -0.5475 1.3302
H -1.3159 -2.0888 -0.4235
H -4.1882 1.2162 -0.7608

**C[C@@H]1C[C@H](CN)S[C@@H](F)[C@@]1(O)C(O)(F)F, C8H14F3NO2S**

Frequencies (harmonic, cm-1): 50, 84, 95, 126, 139, 159, 187, 214, 220, 247, 278, 281, 306, 327, 330, 376, 383, 390, 415, 435, 456, 467, 497, 501, 560, 587, 653, 676, 726, 754, 818, 826, 852, 922, 964, 976, 1006, 1033, 1058, 1090, 1097, 1112, 1117, 1121, 1151, 1181, 1194, 1206, 1224, 1264, 1289, 1304, 1321, 1344, 1360, 1384, 1389, 1391, 1402, 1408, 1422, 1431, 1486, 1498, 1510, 1515, 1665, 3015, 3039, 3046, 3047, 3060, 3073, 3091, 3115, 3122, 3156, 3514, 3605, 3722, 3775
Zero-point energy: 607.9 kJ/mol
Entropy at 298.15 K (vibrations below 60 cm^-1 counted as 60): 509.3 J/(mol K)
Rotational constants (GHz): 0.983, 0.373, 0.328

29
C[C@@H]1C[C@H](CN)S[C@@H](F)[C@@]1(O)C(O)(F)F C8H14F3NO2S
C -1.2019 2.0023 -0.3461
C -0.2116 0.8447 -0.4299
C -0.9688 -0.4717 -0.2351
C -0.1368 -1.7287 -0.4091
C -0.9440 -3.0167 -0.2207
N -1.9868 -3.2516 -1.2043
S 1.2223 -1.7750 0.7980
C 1.9516 -0.1839 0.4156
F 2.4500 -0.1620 -0.8707
C 0.9476 0.9677 0.5760
O 0.4929 0.9713 1.9201
C 1.6860 2.3269 0.4423
O 1.0772 3.3329 1.1095
F 2.9666 2.1936 0.8906
F 1.7861 2.6918 -0.8443
H -0.7471 2.9542 -0.6017
H -2.0229 1.8196 -1.0391
H -1.6199 2.0789 0.6575
H 0.2416 0.8358 -1.4230
H -1.7783 -0.4878 -0.9692
H -1.4393 -0.4839 0.7536
H 0.3242 -1.7397 -1.3998
H -1.4044 -3.0039 0.7692
H -0.2615 -3.8673 -0.2417
H -1.6065 -3.2727 -2.1407
H -2.6911 -2.5282 -1.1778
H 2.7788 -0.0533 1.1090
H 0.3755 0.0510 2.1887
H 0.7208 2.9557 1.9230

**C[C@@H]1C[C@@H](CNC2(S(=O)(=O)c3ccccc3)CC2)[C@@H]2CCN[C@H]21, C18H26N2O2S**

Frequencies (harmonic, cm-1): 14, 17, 35, 52, 61, 64, 83, 105, 136, 151, 170, 182, 198, 210, 229, 240, 246, 281, 290, 307, 330, 352, 382, 409, 424, 455, 465, 481, 501, 515, 540, 561, 586, 622, 625, 667, 684, 703, 714, 737, 773, 792, 793, 825, 852, 865, 867, 879, 900, 921, 944, 947, 954, 964, 975, 997, 999, 1005, 1013, 1016, 1039, 1045, 1057, 1066, 1081, 1096, 1097, 1099, 1111, 1122, 1135, 1144, 1161, 1164, 1174, 1176, 1188, 1195, 1201, 1203, 1219, 1240, 1250, 1262, 1278, 1285, 1305, 1312, 1318, 1325, 1342, 1342, 1344, 1351, 1359, 1365, 1368, 1397, 1411, 1418, 1427, 1450, 1463, 1479, 1491, 1495, 1499, 1503, 1506, 1507, 1514, 1518, 1520, 1630, 1636, 2962, 2978, 3004, 3010, 3028, 3030, 3034, 3048, 3064, 3069, 3080, 3100, 3101, 3114, 3119, 3155, 3158, 3186, 3194, 3202, 3208, 3214, 3251, 3262, 3487, 3525
Zero-point energy: 1108.8 kJ/mol
Entropy at 298.15 K (vibrations below 60 cm^-1 counted as 60): 643.3 J/(mol K)
Rotational constants (GHz): 0.390, 0.144, 0.118

49
C[C@@H]1C[C@@H](CNC2(S(=O)(=O)c3ccccc3)CC2)[C@@H]2CCN[C@H]21 C18H26N2O2S
C -0.0276 -1.2664 3.9836
C -0.3695 -0.1922 2.9675
C 0.2148 -0.4595 1.5455
C 0.7318 0.9030 0.9744
C 0.3858 1.1099 -0.4856
N 1.0506 0.0974 -1.3038
C 0.9658 0.2234 -2.7144
S -0.6331 0.0199 -3.4791
O -0.4520 -0.0373 -4.9027
O -1.5402 0.9716 -2.9026
C -1.1112 -1.5823 -2.9080
C -1.8873 -1.6903 -1.7586
C -2.2273 -2.9536 -1.2876
C -1.7932 -4.0883 -1.9659
C -1.0240 -3.9683 -3.1201
C -0.6771 -2.7105 -3.5980
C 1.8558 1.2254 -3.3932
C 2.1414 -0.2416 -3.5287
C 0.0863 1.8972 1.9245
C 0.5862 3.2859 2.2835
C 0.1139 3.4246 3.7733
N -0.3769 2.0968 4.2382
C 0.1918 1.1849 3.2572
H -0.4354 -2.2338 3.6892
H 1.0549 -1.3721 4.0725
H -0.4232 -1.0147 4.9669
H -1.4585 -0.1020 2.8914
H 1.0223 -1.1916 1.6019
H -0.5529 -0.8841 0.8930
H 1.8190 0.9504 1.0843
H 0.7367 2.0864 -0.8254
H -0.7035 1.1045 -0.6051
H 0.8018 -0.8384 -1.0083
H -2.2293 -0.7922 -1.2635
H -2.8340 -3.0515 -0.3988
H -2.0620 -5.0687 -1.5996
H -0.7010 -4.8528 -3.6499
H -0.0970 -2.5938 -4.5021
H 1.4665 1.7343 -4.2617
H 2.4711 1.8080 -2.7254
H 1.9399 -0.6883 -4.4898
H 2.9520 -0.6571 -2.9512
H -0.9849 1.9543 1.6851
H 1.6756 3.3227 2.2302
H 0.1912 4.0799 1.6529
H -0.6760 4.1645 3.8872
H 0.9465 3.7344 4.4029
H -1.3853 2.0760 4.1302
H 1.2606 1.0761 3.4937

**C[C@@H]1C[C@@H](CNC2(S(=O)(=O)c3ccccc3)CC2)[C@H]2CCN[C@H]21, C18H26N2O2S**

Frequencies (harmonic, cm-1): 12, 19, 36, 49, 66, 78, 83, 130, 154, 181, 187, 192, 207, 220, 240, 249, 269, 283, 310, 318, 342, 363, 386, 409, 424, 454, 466, 481, 516, 527, 576, 585, 622, 642, 654, 676, 703, 722, 730, 737, 772, 783, 794, 818, 861, 861, 865, 875, 889, 920, 921, 942, 945, 954, 975, 986, 996, 997, 1014, 1016, 1021, 1041, 1044, 1048, 1060, 1068, 1096, 1096, 1101, 1111, 1120, 1124, 1137, 1153, 1162, 1174, 1176, 1194, 1195, 1202, 1217, 1229, 1249, 1253, 1278, 1286, 1308, 1316, 1325, 1326, 1338, 1342, 1343, 1354, 1356, 1365, 1368, 1381, 1395, 1412, 1418, 1449, 1460, 1479, 1490, 1493, 1498, 1505, 1507, 1508, 1514, 1521, 1529, 1630, 1636, 3022, 3027, 3030, 3032, 3040, 3044, 3047, 3071, 3073, 3076, 3085, 3102, 3106, 3108, 3110, 3156, 3158, 3186, 3195, 3201, 3208, 3214, 3251, 3262, 3529, 3556
Zero-point energy: 1111.2 kJ/mol
Entropy at 298.15 K (vibrations below 60 cm^-1 counted as 60): 630.3 J/(mol K)
Rotational constants (GHz): 0.373, 0.164, 0.143

49
C[C@@H]1C[C@@H](CNC2(S(=O)(=O)c3ccccc3)CC2)[C@H]2CCN[C@H]21 C18H26N2O2S
C -1.5069 -1.4332 -3.7024
C -1.0396 -0.1169 -3.0921
C -0.3613 -0.3185 -1.7381
C -1.5254 -0.5310 -0.7571
C -1.1521 -0.2484 0.6865
N -0.1210 -1.1919 1.1186
C 0.2946 -1.1281 2.4741
S 1.1762 0.3255 3.0169
O 0.3739 1.4826 2.7353
O 1.6620 0.0892 4.3478
C 2.5528 0.3489 1.9115
C 2.4493 1.0464 0.7118
C 3.5140 1.0180 -0.1815
C 4.6657 0.3035 0.1332
C 4.7633 -0.3811 1.3414
C 3.7023 -0.3645 2.2386
C 0.6974 -2.4146 3.1406
C -0.5908 -1.7446 3.5195
C -2.6885 0.3357 -1.3200
C -2.9670 1.6586 -0.6018
C -1.9336 2.6014 -1.2080
N -1.8191 2.2043 -2.6174
C -2.2233 0.7867 -2.7379
H -0.6647 -2.1035 -3.8739
H -2.0018 -1.2614 -4.6586
H -2.2150 -1.9491 -3.0524
H -0.3855 0.3994 -3.7946
H 0.1884 0.5887 -1.4695
H 0.3470 -1.1494 -1.7474
H -1.8280 -1.5791 -0.8090
H -2.0143 -0.3897 1.3421
H -0.8335 0.7912 0.7989
H 0.6774 -1.1745 0.4965
H 1.5527 1.6125 0.5013
H 3.4460 1.5557 -1.1163
H 5.4933 0.2862 -0.5618
H 5.6658 -0.9224 1.5862
H 3.7609 -0.8752 3.1889
H 0.6492 -3.2838 2.5038
H 1.4966 -2.3763 3.8642
H -1.5140 -2.1579 3.1441
H -0.6314 -1.2660 4.4859
H -3.5948 -0.2660 -1.3723
H -2.9140 1.5950 0.4838
H -3.9693 2.0015 -0.8670
H -2.2035 3.6530 -1.1301
H -0.9690 2.4755 -0.7110
H -2.4452 2.7726 -3.1682
H -3.0158 0.6949 -3.4832